## Molecules in contact (calculated, isolated molecules, best geometry found, against the relaxed molecules far apart, ±0.1 kcal/mol)

pair                                         energy gained on contact (kcal/mol)  closest contact
OB(O)OCBr with fluorobenzene, Fc1ccccc1      2.1                                  H···F 2.13 Å
C=CC1CCC1 with dimethylamine, CNC            3.1                                  H···H 2.38 Å
C[C@@H](O)Cl with chloroform, ClC(Cl)Cl      5.0                                  H···Cl 2.44 Å
Cl[C@@H]1CN1 with tetrahydrofuran, C1CCOC1   6.3                                  H···O 1.97 Å
C#C/C=C/CO with N-methylacetamide, CNC(C)=O  10.9                                 H···O 1.86 Å
acetate, CC(=O)[O-] with pyridine, c1ccncc1  15.4                                 O···H 2.09 Å

22
OB(O)OCBr and Fc1ccccc1, energy gained on contact 2.1 kcal/mol
O 0.64 -0.34 1.26
B 1.46 0.75 1.27
O 2.28 1.16 0.27
O 1.50 1.52 2.41
C 0.61 1.28 3.43
Br -1.14 2.12 3.08
H 0.56 -0.80 0.42
H 2.28 0.62 -0.52
H 0.38 0.23 3.56
H 0.97 1.75 4.33
F 1.69 -0.07 -2.45
C 0.43 -0.39 -2.06
C -0.47 0.64 -1.86
C -1.75 0.31 -1.41
C -2.09 -1.01 -1.18
C -1.16 -2.02 -1.39
C 0.12 -1.72 -1.84
H -0.17 1.66 -2.03
H -2.47 1.10 -1.23
H -3.08 -1.26 -0.82
H -1.43 -3.06 -1.21
H 0.87 -2.48 -2.02

14
C[C@@H](O)Cl and ClC(Cl)Cl, energy gained on contact 5.0 kcal/mol
C 0.95 -1.69 -1.66
C 0.34 -0.38 -1.27
O -0.77 -0.62 -0.48
Cl 1.58 0.60 -0.34
H 1.21 -2.26 -0.77
H 0.22 -2.26 -2.24
H 1.84 -1.53 -2.26
H 0.11 0.26 -2.12
H -1.25 0.21 -0.35
Cl -1.80 2.16 1.01
C -0.76 1.47 2.26
Cl -1.65 0.32 3.24
Cl -0.07 2.75 3.25
H 0.05 0.95 1.76